## Conformers, calculated (gas phase, atoms numbered as in the SMILES, hydrogens last, ±0.1 kcal/mol)

### NC(=O)c1cc(NC(=O)c2nnns2)n[nH]1

{"conformer": "1", "shape": "H17-N1-C2-O3 179°; N1-C2-C4-C5 1°; C5-C6-N7-C8 0°; C6-N7-C8-O9 0°; N7-C8-C10-N11 -1°", "delta_e_kcal_per_mol": 0.00}
{"conformer": "2", "shape": "H17-N1-C2-O3 -150°; N1-C2-C4-C5 -158°; C5-C6-N7-C8 -1°; C6-N7-C8-O9 1°; N7-C8-C10-N11 -1°", "delta_e_kcal_per_mol": 5.09}
{"conformer": "3", "shape": "H17-N1-C2-O3 1°; N1-C2-C4-C5 0°; C5-C6-N7-C8 -180°; C6-N7-C8-O9 0°; N7-C8-C10-N11 1°", "delta_e_kcal_per_mol": 6.56}
{"conformer": "4", "shape": "H17-N1-C2-O3 0°; N1-C2-C4-C5 0°; C5-C6-N7-C8 0°; C6-N7-C8-O9 0°; N7-C8-C10-N11 180°", "delta_e_kcal_per_mol": 7.93}

### NC(=O)c1cc(NCc2ccco2)ncn1

{"conformer": "1", "shape": "H17-N1-C2-O3 1°; N1-C2-C4-C5 -180°; C5-C6-N7-C8 -166°; C6-N7-C8-C9 75°; N7-C8-C9-C10 -103°", "delta_e_kcal_per_mol": 0.00}
{"conformer": "2", "shape": "H17-N1-C2-O3 180°; N1-C2-C4-C5 -180°; C5-C6-N7-C8 -170°; C6-N7-C8-C9 179°; N7-C8-C9-C10 121°", "delta_e_kcal_per_mol": 0.53}
{"conformer": "3", "shape": "H17-N1-C2-O3 1°; N1-C2-C4-C5 -179°; C5-C6-N7-C8 9°; C6-N7-C8-C9 74°; N7-C8-C9-C10 4°", "delta_e_kcal_per_mol": 0.66}